Calculated electron affinities of radicals (isolated molecules, 298.15 K, from a machine-learned potential, ±2 kJ/mol):

radical: anion; electron affinity (kJ/mol)
- COC(=O)[C](O)C(C)C: COC(=O)[C-](O)C(C)C; 108
- COC(=O)C([O])C(C)C: COC(=O)C([O-])C(C)C; 231
- COC(=O)[C](O)Cc1ccccc1: COC(=O)[C-](O)Cc1ccccc1; 125
- COC(=O)C([O])Cc1ccccc1: COC(=O)C([O-])Cc1ccccc1; 247
- COC(=O)[C](O)F: COC(=O)[C-](O)F; 117
- COC(=O)C([O])F: COC(=O)C([O-])F; 315